One bond to hydrogen stretched or pressed: calculated positions (Å) and forces (eV/Å, ±0.009); atoms in the order of the SMILES, hydrogens last

| molecule | bond | relaxed length (Å) | length (Å) | force on H, away from its neighbour (eV/Å) | energy above the relaxed shape (eV) |
| --- | --- | --- | --- | --- | --- |
| C#CCc1cccc(COC)c1 | C9–H20 | 1.097 | 0.966 | 6.072 | 0.348 |
| CN(CC(N)=O)C(=O)CP(C)C | N5–H19 | 1.003 | 0.923 | 4.859 | 0.179 |
| COc1ccc(/C=C/B(O)O)cc1 | O11–H22 | 0.957 | 1.148 | -5.353 | 0.637 |
| CC(=O)C/C=C(/C)Oc1ccccc1 | C10–H24 | 1.081 | 1.187 | -2.795 | 0.166 |

C#CCc1cccc(COC)c1

24
positions, forces
C 1.554 -3.052 -2.258 0.001 0.018 0.005
C 1.968 -1.996 -1.852 -0.018 -0.055 -0.017
C 2.454 -0.714 -1.340 0.031 0.018 -0.008
C 1.571 -0.166 -0.242 -0.010 -0.009 0.005
C 1.853 -0.433 1.092 -0.016 0.011 0.005
C 1.015 0.046 2.096 -0.018 -0.001 -0.001
C -0.107 0.796 1.772 0.044 -0.025 -0.026
C -0.402 1.071 0.436 0.055 -0.002 0.141
C -1.620 1.890 0.089 0.962 0.196 5.645
O -2.785 1.461 0.764 -0.118 -0.042 0.161
C -3.218 0.194 0.316 -0.017 0.036 -0.046
C 0.438 0.582 -0.559 -0.032 0.022 0.046
H 1.189 -3.983 -2.616 0.008 0.017 0.005
H 3.471 -0.842 -0.966 -0.011 -0.003 0.000
H 2.506 -0.001 -2.164 -0.001 0.002 0.000
H 2.723 -1.023 1.349 0.010 0.003 -0.003
H 1.240 -0.168 3.131 0.009 0.001 0.006
H -0.766 1.164 2.546 -0.007 0.003 -0.001
H -1.475 2.927 0.390 0.032 -0.011 0.103
H -1.761 1.872 -0.866 -0.913 -0.141 -6.001
H -2.464 -0.576 0.494 0.011 -0.014 0.008
H -4.118 -0.049 0.871 -0.002 -0.002 -0.005
H -3.450 0.219 -0.754 -0.001 -0.022 0.013
H 0.204 0.781 -1.598 0.004 -0.003 -0.036

CN(CC(N)=O)C(=O)CP(C)C

27
positions, forces
C 1.306 0.336 -1.908 0.002 0.008 -0.030
N 1.201 -0.628 -0.826 -0.010 0.007 -0.008
C 2.452 -1.190 -0.338 0.017 0.032 0.009
C 3.035 -0.341 0.787 -0.017 -0.073 -0.102
N 2.387 -0.479 1.966 -1.319 -2.807 -3.580
O 3.990 0.394 0.611 -0.019 -0.007 0.027
C 0.052 -1.002 -0.218 0.001 -0.011 0.008
O 0.065 -1.730 0.777 -0.006 0.000 -0.003
C -1.257 -0.495 -0.765 0.017 0.004 0.021
P -1.658 1.211 -0.138 0.002 -0.009 -0.001
C -1.756 0.850 1.656 -0.011 -0.005 -0.001
C -3.447 1.211 -0.547 -0.006 0.014 0.015
H 2.150 0.995 -1.708 -0.004 -0.005 0.000
H 0.415 0.951 -1.964 0.002 -0.006 0.003
H 1.471 -0.165 -2.864 -0.002 0.007 0.022
H 2.264 -2.203 0.009 0.001 -0.009 0.004
H 3.170 -1.196 -1.153 0.001 -0.010 -0.012
H 1.538 -1.025 1.998 0.068 0.008 -0.048
H 2.631 0.069 2.667 1.279 2.865 3.710
H -1.259 -0.462 -1.854 -0.005 0.002 -0.018
H -2.020 -1.194 -0.426 -0.005 0.000 -0.001
H -0.757 0.679 2.051 0.007 -0.001 0.005
H -2.178 1.719 2.162 -0.002 0.004 0.002
H -2.370 -0.026 1.866 0.003 0.005 -0.006
H -3.953 0.330 -0.151 -0.004 -0.007 0.003
H -3.580 1.244 -1.628 0.003 0.005 -0.003
H -3.908 2.104 -0.125 0.006 -0.009 -0.012

COc1ccc(/C=C/B(O)O)cc1

24
positions, forces
C 2.504 0.294 -4.005 0.016 -0.001 -0.001
O 2.798 0.432 -2.628 0.001 0.009 -0.005
C 1.767 0.266 -1.760 0.015 -0.005 -0.001
C 2.083 0.433 -0.407 -0.003 0.001 -0.008
C 1.108 0.288 0.557 -0.026 -0.016 0.006
C -0.215 -0.030 0.209 0.019 0.009 0.031
C -1.284 -0.193 1.196 0.005 0.009 -0.010
C -1.178 -0.120 2.535 -0.001 0.000 -0.055
B -2.402 -0.307 3.463 -0.170 -0.017 0.328
O -2.195 -0.237 4.815 0.064 0.013 0.040
O -3.630 -0.530 2.896 -4.043 -0.651 3.073
C -0.507 -0.193 -1.142 -0.038 -0.014 -0.030
C 0.465 -0.050 -2.131 0.016 -0.003 -0.002
H 3.436 0.482 -4.528 -0.014 -0.009 0.003
H 2.152 -0.712 -4.235 0.002 -0.007 0.001
H 1.755 1.021 -4.322 -0.005 0.012 -0.002
H 3.101 0.678 -0.142 0.006 0.006 -0.001
H 1.372 0.426 1.596 0.005 0.003 0.007
H -2.266 -0.394 0.777 0.007 -0.003 -0.009
H -0.210 0.074 2.985 -0.033 -0.006 0.000
H -2.979 -0.354 5.353 0.025 0.002 -0.047
H -4.494 -0.666 3.640 4.148 0.656 -3.325
H -1.519 -0.441 -1.434 0.008 0.009 0.004
H 0.195 -0.189 -3.166 -0.003 0.006 0.000

CC(=O)C/C=C(/C)Oc1ccccc1

28
positions, forces
C -0.887 -0.780 2.650 0.005 -0.015 0.000
C -1.631 -0.067 1.555 0.011 -0.008 0.024
O -2.028 1.070 1.672 -0.006 0.005 -0.009
C -1.862 -0.870 0.281 0.002 -0.001 -0.008
C -2.040 -0.016 -0.930 -0.007 -0.011 0.006
C -1.101 0.146 -1.861 0.006 0.027 -0.029
C -1.210 0.983 -3.088 0.018 -0.041 0.026
O 0.109 -0.535 -1.782 -0.019 0.008 -0.002
C 0.999 -0.170 -0.805 -0.023 -0.111 -0.112
C 2.057 -1.050 -0.586 0.188 -2.173 -1.367
C 3.010 -0.751 0.377 0.023 -0.107 -0.060
C 2.915 0.420 1.126 -0.015 0.008 -0.005
C 1.858 1.290 0.896 -0.025 0.015 -0.015
C 0.894 1.005 -0.069 0.035 0.018 0.045
H 0.155 -0.891 2.340 -0.002 0.003 0.000
H -1.290 -1.782 2.801 0.000 0.009 -0.002
H -0.934 -0.209 3.572 -0.004 0.003 -0.002
H -2.761 -1.468 0.462 -0.003 0.000 0.002
H -1.042 -1.576 0.146 0.003 0.001 0.003
H -2.960 0.538 -1.040 -0.010 0.005 -0.003
H -0.440 1.756 -3.086 0.007 0.013 0.000
H -2.187 1.453 -3.150 -0.024 0.012 0.001
H -1.052 0.368 -3.973 0.001 0.000 -0.010
H 2.120 -2.043 -1.234 -0.165 2.344 1.514
H 3.829 -1.437 0.545 -0.008 0.008 0.001
H 3.657 0.648 1.877 0.001 -0.003 0.005
H 1.768 2.201 1.471 0.004 -0.005 0.001
H 0.063 1.677 -0.227 0.006 -0.007 -0.002